## Calculated reaction energies (isolated molecules, 298.15 K, ±0.6 kcal/mol)

reaction	type	reaction enthalpy (kcal/mol)	ΔG (kcal/mol)	log10 K
C1CN(C2CC2)CCO1 + [H][H] → CCCN1CCOCC1	opening of the three-membered ring with hydrogen	-34.4	-26.7	19.6
C1COC(C2CC2)CN1 + ClCl → ClC1NCCOC1C1CC1 + Cl	chlorination of a saturated carbon	-34.7	-34.1	25.0
C1COCCN1 + ClCl → ClC1CNCCO1 + Cl	chlorination of a saturated carbon	-34.9	-34.3	25.1
C=CC1CN(Br)CCO1 + C → C=C + CC1CN(Br)CCO1	exchange of groups with methane	3.3	2.4	-1.8
C=CC1CN(C#N)CCO1 + [H][H] → CCC1CN(C#N)CCO1	hydrogenation of the C=C bond	-31.9	-23.4	17.1
C=CC1CN(C(C)(C)C)CCO1 + ClCl → C=CC1OCCN(C(C)(C)C)C1Cl + Cl	chlorination of a saturated carbon	-34.2	-33.3	24.4